**Calculated vibrations (gas phase, harmonic)**

**Cc1nocc1C[C@]1([Si](C)(C)C)CCC[C@@H]1OC(F)(F)F, C14H22F3NO2Si**

Harmonic vibrations (cm^-1): 25, 39, 44, 51, 63, 76, 100, 111, 127, 133, 146, 160, 163, 172, 174, 189, 200, 201, 230, 242, 250, 263, 292, 323, 328, 360, 408, 412, 447, 481, 523, 572, 612, 623, 629, 644, 654, 675, 681, 687, 697, 699, 731, 758, 764, 775, 837, 848, 862, 862, 867, 872, 885, 894, 912, 938, 947, 969, 992, 1029, 1034, 1068, 1081, 1098, 1106, 1149, 1155, 1185, 1193, 1205, 1212, 1262, 1267, 1274, 1290, 1292, 1298, 1311, 1319, 1330, 1342, 1351, 1354, 1378, 1410, 1422, 1445, 1458, 1460, 1461, 1471, 1473, 1477, 1490, 1492, 1495, 1497, 1500, 1516, 1528, 1648, 3026, 3027, 3029, 3042, 3043, 3044, 3046, 3046, 3063, 3086, 3096, 3105, 3107, 3109, 3110, 3111, 3113, 3114, 3119, 3130, 3148, 3282
Zero-point energy: 911.8 kJ/mol
Entropy at 298.15 K (vibrations below 60 cm^-1 counted as 60): 668.4 J/(mol K)
Rotational constants (GHz): 0.315, 0.264, 0.183

**Cc1nc(C(N)=O)c[nH]1, C5H7N3O**

Harmonic vibrations (cm^-1): 64, 76, 154, 164, 225, 294, 340, 393, 512, 548, 603, 647, 657, 694, 720, 768, 824, 971, 991, 1045, 1069, 1095, 1110, 1214, 1276, 1377, 1398, 1423, 1445, 1495, 1510, 1591, 1600, 1636, 1755, 3048, 3111, 3162, 3296, 3601, 3671, 3749
Zero-point energy: 330.9 kJ/mol
Entropy at 298.15 K (vibrations below 60 cm^-1 counted as 60): 386.1 J/(mol K)
Rotational constants (GHz): 4.137, 1.096, 0.871

**N/C=C/C=C\Cc1ccccc1, C11H13N**

Harmonic vibrations (cm^-1): 17, 24, 109, 122, 138, 204, 248, 278, 349, 390, 411, 461, 476, 497, 582, 598, 619, 628, 710, 746, 752, 838, 840, 860, 919, 939, 947, 988, 995, 998, 1004, 1019, 1050, 1074, 1100, 1150, 1172, 1199, 1201, 1222, 1238, 1278, 1303, 1338, 1342, 1346, 1367, 1453, 1484, 1492, 1532, 1632, 1646, 1652, 1677, 1719, 3041, 3082, 3138, 3157, 3167, 3169, 3173, 3173, 3184, 3193, 3205, 3572, 3681
Zero-point energy: 558.1 kJ/mol
Entropy at 298.15 K (vibrations below 60 cm^-1 counted as 60): 442.7 J/(mol K)
Rotational constants (GHz): 2.109, 0.395, 0.356

**N/C=C\C=C\Cc1ccccc1, C11H13N**

Harmonic vibrations (cm^-1): 29, 46, 49, 133, 152, 169, 253, 309, 324, 337, 411, 466, 489, 505, 614, 629, 629, 662, 712, 745, 769, 811, 824, 860, 930, 945, 955, 987, 990, 1001, 1004, 1021, 1039, 1051, 1098, 1124, 1171, 1198, 1198, 1199, 1233, 1287, 1314, 1334, 1344, 1362, 1369, 1454, 1486, 1487, 1534, 1632, 1653, 1655, 1677, 1718, 3018, 3052, 3136, 3147, 3170, 3172, 3179, 3185, 3194, 3199, 3206, 3576, 3683
Zero-point energy: 558.0 kJ/mol
Entropy at 298.15 K (vibrations below 60 cm^-1 counted as 60): 446.7 J/(mol K)
Rotational constants (GHz): 1.402, 0.538, 0.451

**C#C/C=C/C(=O)Cc1ccncc1, C11H9NO**

Harmonic vibrations (cm^-1): 21, 28, 58, 110, 118, 127, 216, 264, 307, 379, 383, 398, 482, 507, 534, 613, 650, 652, 678, 706, 762, 815, 840, 885, 888, 906, 945, 982, 992, 1006, 1008, 1028, 1092, 1100, 1124, 1215, 1230, 1244, 1267, 1300, 1312, 1330, 1372, 1446, 1477, 1531, 1611, 1645, 1650, 1748, 2158, 3058, 3126, 3171, 3171, 3175, 3188, 3189, 3193, 3461
Zero-point energy: 441.8 kJ/mol
Entropy at 298.15 K (vibrations below 60 cm^-1 counted as 60): 459.0 J/(mol K)
Rotational constants (GHz): 1.268, 0.438, 0.375